## Reaction enthalpies from bond strengths (calculated, isolated molecules, 298.15 K, bond dissociation enthalpies in kJ/mol, ±2 kJ/mol)

CC1CCC1C(N)=O + hydrogen peroxide (OO) -> CC1CCC1O + NC(=O)O: ΔH -285 kJ/mol
  broken: C-C in CC1CCC1C(N)=O 373, O-O in hydrogen peroxide (OO) 210
  formed: C-O in CC1CCC1O 411, C-O in NC(=O)O 457